# Calculated reaction thermochemistry (gas phase, 298.15 K, machine-learned potential, ±3 kJ/mol)

| reaction | reaction enthalpy (kJ/mol) | ΔG (kJ/mol) |
| --- | --- | --- |
| CCC1CC(C(=O)OC)CCC1=O + water, O -> CCC1CC(C(=O)O)CCC1=O + methanol, CO | 21.5 | 16.1 |
| CCC1CC(C(=O)OC)CCC1=O + chlorine, ClCl -> CCC1CC(C(=O)OC)C(Cl)CC1=O + hydrogen chloride, Cl | -125.8 | -124.3 |